**Calculated reaction energies (gas phase, 298.15 K, from a machine-learned potential, ±0.03 eV)**

reaction,type,ΔH (eV)
CC(=O)Nc1cc(Cl)n[nH]1 + chlorine (ClCl) → O=C(CCl)Nc1cc(Cl)n[nH]1 + hydrogen chloride (Cl),chlorination of a saturated carbon,-1.131
CC(=O)Nc1cc(Cl)n[nH]1 + nitric acid (O[N+](=O)[O-]) → CC(=O)Nc1[nH]nc(Cl)c1[N+](=O)[O-] + water (O),nitration of the aromatic ring with nitric acid,-1.308
CC(=O)Nc1cc(Cl)n[nH]1 + methane (C) → ethane (CC) + O=CNc1cc(Cl)n[nH]1,exchange of groups with methane,0.414
CC(=O)Nc1cc(Cl)n[nH]1 + water (O) → acetic acid (CC(=O)O) + Nc1cc(Cl)n[nH]1,hydrolysis of the C(=O)-N bond,0.215
CC(=O)Nc1cc(F)[nH]n1 + water (O) → acetic acid (CC(=O)O) + Nc1cc(F)[nH]n1,hydrolysis of the C(=O)-N bond,0.124
CC(=O)Nc1cc(F)[nH]n1 + chlorine (ClCl) → CC(=O)Nc1n[nH]c(F)c1Cl + hydrogen chloride (Cl),chlorination of the aromatic ring,-0.910
CC(=O)Nc1cc(F)[nH]n1 + methane (C) → ethane (CC) + O=CNc1cc(F)[nH]n1,exchange of groups with methane,0.388
CC(=O)Nc1cc(F)[nH]n1 + nitric acid (O[N+](=O)[O-]) → CC(=O)Nc1n[nH]c(F)c1[N+](=O)[O-] + water (O),nitration of the aromatic ring with nitric acid,-0.963
CC(=O)Nc1cc(N)[nH]n1 + nitric acid (O[N+](=O)[O-]) → CC(=O)Nc1n[nH]c(N)c1[N+](=O)[O-] + water (O),nitration of the aromatic ring with nitric acid,-1.396
CC(=O)Nc1cc(N)[nH]n1 + chlorine (ClCl) → CC(=O)Nc1n[nH]c(N)c1Cl + hydrogen chloride (Cl),chlorination of the aromatic ring,-1.054
CC(=O)Nc1cc(N)[nH]n1 + methane (C) → ethane (CC) + Nc1cc(NC=O)n[nH]1,exchange of groups with methane,0.379
CC(=O)Nc1cc(N)[nH]n1 + water (O) → acetic acid (CC(=O)O) + Nc1cc(N)[nH]n1,hydrolysis of the C(=O)-N bond,0.159
CC(=O)Nc1cc(OC(C)=O)[nH]n1 + chlorine (ClCl) → CC(=O)Oc1cc(NC(=O)CCl)n[nH]1 + hydrogen chloride (Cl),chlorination of a saturated carbon,-1.151
CC(=O)Nc1cc(OC(C)=O)[nH]n1 + chlorine (ClCl) → CC(=O)Nc1cc(OC(=O)CCl)[nH]n1 + hydrogen chloride (Cl),chlorination of a saturated carbon,-0.951
CC(=O)Nc1cc(OC(C)=O)[nH]n1 + water (O) → CC(=O)Nc1cc(O)[nH]n1 + acetic acid (CC(=O)O),hydrolysis of the C(=O)-O bond,-0.054
CC(=O)Nc1cc(OC(C)=O)[nH]n1 + nitric acid (O[N+](=O)[O-]) → CC(=O)Nc1n[nH]c(OC(C)=O)c1[N+](=O)[O-] + water (O),nitration of the aromatic ring with nitric acid,-1.059
CC(=O)Nc1cc(OC(C)=O)n[nH]1 + water (O) → acetic acid (CC(=O)O) + CC(=O)Oc1cc(N)[nH]n1,hydrolysis of the C(=O)-N bond,0.232
CC(=O)Nc1cc(OC(C)=O)n[nH]1 + chlorine (ClCl) → CC(=O)Nc1[nH]nc(OC(C)=O)c1Cl + hydrogen chloride (Cl),chlorination of the aromatic ring,-1.130
CC(=O)Nc1cc(OC(C)=O)n[nH]1 + chlorine (ClCl) → CC(=O)Nc1cc(OC(=O)CCl)n[nH]1 + hydrogen chloride (Cl),chlorination of a saturated carbon,-0.991
CC(=O)Nc1cc(OC(C)=O)n[nH]1 + chlorine (ClCl) → CC(=O)Oc1cc(NC(=O)CCl)[nH]n1 + hydrogen chloride (Cl),chlorination of a saturated carbon,-1.132
CC(=O)Nc1cc([N+](=O)[O-])[nH]n1 + water (O) → acetic acid (CC(=O)O) + Nc1cc([N+](=O)[O-])[nH]n1,hydrolysis of the C(=O)-N bond,0.101
CC(=O)Nc1cc([N+](=O)[O-])[nH]n1 + chlorine (ClCl) → O=C(CCl)Nc1cc([N+](=O)[O-])[nH]n1 + hydrogen chloride (Cl),chlorination of a saturated carbon,-1.134
CC(=O)Nc1cc([N+](=O)[O-])[nH]n1 + chlorine (ClCl) → CC(=O)Nc1n[nH]c([N+](=O)[O-])c1Cl + hydrogen chloride (Cl),chlorination of the aromatic ring,-0.852
CC(=O)Nc1cc([N+](=O)[O-])[nH]n1 + nitric acid (O[N+](=O)[O-]) → CC(=O)Nc1n[nH]c([N+](=O)[O-])c1[N+](=O)[O-] + water (O),nitration of the aromatic ring with nitric acid,-0.648